## Calculated bond dissociation enthalpies (gas phase, 298.15 K, ±2 kJ/mol)

### ClCc1cccnc1-c1ccncc1

bond,radicals formed,bond dissociation enthalpy (kJ/mol)
C-Cl,[Cl] + [CH2]c1cccnc1-c1ccncc1,300.2
C-H,Cl[CH]c1cccnc1-c1ccncc1 + [H],363.8
C-C,[CH2]Cl + [c]1cccnc1-c1ccncc1,410.1
C-H,ClCc1cc[c]nc1-c1ccncc1 + [H],449.3
C-H,ClCc1cccnc1-c1c[c]ncc1 + [H],449.9
C-C,ClCc1[c]nccc1 + [c]1ccncc1,469.0
C-H,ClCc1[c]ccnc1-c1ccncc1 + [H],471.1
C-H,ClCc1c[c]cnc1-c1ccncc1 + [H],475.8
C-H,ClCc1cccnc1-c1[c]cncc1 + [H],479.2

### ClCc1ncccc1-c1ccncc1

bond,radicals formed,bond dissociation enthalpy (kJ/mol)
C-Cl,[Cl] + [CH2]c1ncccc1-c1ccncc1,302.1
C-H,Cl[CH]c1ncccc1-c1ccncc1 + [H],379.6
C-C,[CH2]Cl + [c]1ncccc1-c1ccncc1,397.7
C-H,ClCc1ncccc1-c1c[c]ncc1 + [H],449.3
C-H,ClCc1n[c]ccc1-c1ccncc1 + [H],450.7
C-H,ClCc1ncc[c]c1-c1ccncc1 + [H],471.3
C-H,ClCc1ncccc1-c1[c]cncc1 + [H],474.4
C-H,ClCc1nc[c]cc1-c1ccncc1 + [H],475.3
C-C,ClCc1[c]cccn1 + [c]1ccncc1,489.3

### ClCc1ncccc1C1CCC1

bond,radicals formed,bond dissociation enthalpy (kJ/mol)
C-Cl,[Cl] + [CH2]c1ncccc1C1CCC1,303.9
C-H,ClCc1ncccc1[C]1CCC1 + [H],363.3
C-H,Cl[CH]c1ncccc1C1CCC1 + [H],381.2
C-C,[CH2]Cl + [c]1ncccc1C1CCC1,400.3
C-H,ClCc1ncccc1C1[CH]CC1 + [H],419.4
C-H,ClCc1ncccc1C1C[CH]C1 + [H],421.0
C-C,ClCc1[c]cccn1 + [CH]1CCC1,438.8
C-H,ClCc1n[c]ccc1C1CCC1 + [H],451.6
C-H,ClCc1ncc[c]c1C1CCC1 + [H],467.9
C-H,ClCc1nc[c]cc1C1CCC1 + [H],473.8

### Clc1ccc(-c2ncccc2C2CCC2)cc1

bond,radicals formed,bond dissociation enthalpy (kJ/mol)
C-H,Clc1ccc(-c2ncccc2[C]2CCC2)cc1 + [H],363.4
C-Cl,[Cl] + [c]1ccc(-c2ncccc2C2CCC2)cc1,406.6
C-H,Clc1ccc(-c2ncccc2C2C[CH]C2)cc1 + [H],420.4
C-H,Clc1ccc(-c2ncccc2C2[CH]CC2)cc1 + [H],421.1
C-C,Clc1ccc(-c2[c]cccn2)cc1 + [CH]1CCC1,422.3
C-H,Clc1ccc(-c2n[c]ccc2C2CCC2)cc1 + [H],449.6
C-H,Clc1ccc(-c2ncc[c]c2C2CCC2)cc1 + [H],465.3
C-H,Clc1c[c]c(-c2ncccc2C2CCC2)cc1 + [H],466.4
C-C,Clc1cc[c]cc1 + [c]1ncccc1C1CCC1,468.2
C-H,Clc1ccc(-c2nc[c]cc2C2CCC2)cc1 + [H],473.6
C-H,Clc1[c]cc(-c2ncccc2C2CCC2)cc1 + [H],478.1

### Clc1cccnc1

bond,radicals formed,bond dissociation enthalpy (kJ/mol)
C-Cl,[Cl] + [c]1cccnc1,403.5
C-H,Clc1cc[c]nc1 + [H],452.9
C-H,Clc1[c]nccc1 + [H],454.0
C-H,Clc1c[c]cnc1 + [H],473.6
C-H,Clc1[c]ccnc1 + [H],476.5

### Clc1cccnc1Br

bond,radicals formed,bond dissociation enthalpy (kJ/mol)
C-Br,Clc1[c]nccc1 + [Br],320.8
C-Cl,[Cl] + Brc1[c]cccn1,399.8
C-H,Clc1cc[c]nc1Br + [H],455.9
C-H,Clc1[c]ccnc1Br + [H],476.8
C-H,Clc1c[c]cnc1Br + [H],477.2

### Clc1ncccc1-c1ccccc1

bond,radicals formed,bond dissociation enthalpy (kJ/mol)
C-Cl,[Cl] + [c]1ncccc1-c1ccccc1,378.6
C-H,Clc1n[c]ccc1-c1ccccc1 + [H],453.5
C-H,Clc1ncc[c]c1-c1ccccc1 + [H],471.9
C-H,Clc1ncccc1-c1c[c]ccc1 + [H],471.9
C-H,Clc1ncccc1-c1[c]cccc1 + [H],472.5
C-H,Clc1ncccc1-c1cc[c]cc1 + [H],472.7
C-H,Clc1nc[c]cc1-c1ccccc1 + [H],477.0
C-C,Clc1[c]cccn1 + [c]1ccccc1,493.5

### FC(F)(F)Oc1cccnc1OC(F)(F)F

bond,radicals formed,bond dissociation enthalpy (kJ/mol)
C-O,F[C](F)F + [O]c1cccnc1OC(F)(F)F,333.1
C-O,[O]c1ncccc1OC(F)(F)F + F[C](F)F,353.3
C-O,FC(F)(F)Oc1[c]nccc1 + [O]C(F)(F)F,448.2
C-O,[O]C(F)(F)F + FC(F)(F)Oc1[c]cccn1,453.8
C-H,FC(F)(F)Oc1cc[c]nc1OC(F)(F)F + [H],459.3
C-H,FC(F)(F)Oc1c[c]cnc1OC(F)(F)F + [H],481.0
C-H,FC(F)(F)Oc1[c]ccnc1OC(F)(F)F + [H],481.4
C-F,F[C](F)Oc1ncccc1OC(F)(F)F + [F],529.7
C-F,[F] + F[C](F)Oc1cccnc1OC(F)(F)F,534.3